Deprotonation enthalpies of CC(C)c1cc(S)on1, calculated (gas phase, 298.15 K, from a machine-learned potential, ±0.02 eV):

ion formed: atom, deprotonation enthalpy (eV)
CC(C)c1cc([S-])on1: S, 14.208